## Heats of reaction, computed (gas phase, 298.15 K, from a machine-learned potential, ±0.6 kcal/mol)

reaction: ΔH (kcal/mol)
CC(C)C1CCCC(Cl)N1 + ClCl (chlorine) ⇌ CC(C)C1NC(Cl)CCC1Cl + Cl (hydrogen chloride): -27.1
CC(C)C1CCCC(Cl)N1 + ClCl (chlorine) ⇌ CC(C)C1(Cl)CCCC(Cl)N1 + Cl (hydrogen chloride): -28.7
CC(C)C1CCCC(Cl)N1 + O (water) ⇌ CC(C)C1CCCC(O)N1 + Cl (hydrogen chloride): 5.9
CC(C)C1CCCC(Cl)N1 + C (methane) ⇌ CC1CCCC(Cl)N1 + CCC (propane): 2.9
CC(C)C1CCCC(Cl)N1 + C (methane) ⇌ CC (ethane) + CCC1CCCC(Cl)N1: 3.3
CC(C)C1CCCC(Cl)N1 ⇌ CC(C)C1CCC=CN1 + Cl (hydrogen chloride): 16.5